Reaction enthalpies from bond strengths (calculated, gas phase, 298.15 K, bond dissociation enthalpies in kcal/mol, from a machine-learned potential, ±0.5 kcal/mol)

CC(=O)NC1CCCC(C(=O)O)C1 + hydrogen ([H][H]) → O=CNC1CCCC(C(=O)O)C1 + methane (C)
Broken: C-C in CC(=O)NC1CCCC(C(=O)O)C1 88.3, H-H in hydrogen ([H][H]) 104.1
Formed: C-H in O=CNC1CCCC(C(=O)O)C1 93.2, C-H in methane (C) 104.7
ΔH = 192.4 - 197.9 = -5.5 kcal/mol

O=C(CS)OCCO + chlorine (ClCl) → O=C(OCCO)C(S)Cl + hydrogen chloride (Cl)
Broken: C-H in O=C(CS)OCCO 85.7, Cl-Cl in chlorine (ClCl) 57.8
Formed: C-Cl in O=C(OCCO)C(S)Cl 65.4, H-Cl in hydrogen chloride (Cl) 103.0
ΔH = 143.5 - 168.4 = -24.9 kcal/mol